**Enthalpies of isomers, calculated (gas phase, 298.15 K)**

C6H10OS (±1.5 kJ/mol):

isomer	enthalpy above the lowest of these (kJ/mol)
C=C(C)CSC(C)=O	0
C=C(C)CC(=O)SC	6
C=CCCSC(C)=O	14
C=CCC(=O)SCC	18
C=CCCC(=O)SC	18
CC(=O)SCC1CC1	39
CSC(=O)CC1CC1	44
C=CCCOC(C)=S	70

C17H25N5O2 (±1.4 kJ/mol):

isomer	enthalpy above the lowest of these (kJ/mol)
NC[C@@]12NCCC[C@]1(NC(=O)Nc1ccnc3c1CCC3)CCO2	0
NC[C@@]12NCCC[C@@]1(NC(=O)Nc1ccnc3c1CCC3)CCO2	23

C16H25N3O2S (±1.3 kJ/mol):

isomer	enthalpy above the lowest of these (kJ/mol)
CN[C@@]12C[C@@H](S[C@@H](C(C)=O)c3ccn[nH]3)C[C@@H]1C[C@H](C)CO2	0
CN[C@@]12C[C@@H](S[C@H](C(C)=O)c3ccn[nH]3)C[C@@H]1C[C@H](C)CO2	1
CN[C@@]12C[C@@H](S[C@H](C(C)=O)c3ccn[nH]3)C[C@H]1C[C@@H](C)CO2	2
CN[C@@]12C[C@@H](S[C@H](C(C)=O)c3ccn[nH]3)C[C@H]1C[C@H](C)CO2	15

C6H8ClNO (±1.7 kJ/mol):

isomer	enthalpy above the lowest of these (kJ/mol)
CC(=O)[C@@H](Cl)CCC#N	0
C=C(/C=C\Cl)NC(C)=O	40
NC(=O)C=C=CCCCl	71
N#CC/C=C/OCCCl	104

C16H25N7O (±1.4 kJ/mol):

isomer	enthalpy above the lowest of these (kJ/mol)
c1nnn(CN(CCC[C@@]23CCCC[C@H]2CCC3)c2nnco2)n1	0
c1nnn(CN(CCC[C@@]23CCCC[C@@H]2CCC3)c2nnco2)n1	2

C7H12NP (±0.8 kJ/mol):

isomer	enthalpy above the lowest of these (kJ/mol)
CP(C)[C@@H]1C[C@H]1CC#N	0
CP(C)[C@@H]1C[C@@H]1CC#N	1